Reaction energies (computed, gas phase, 298.15 K, ±0.7 kcal/mol):

reaction: reaction enthalpy (kcal/mol)
CC(Br)CC(=NO)S(C)(=O)=O = C=CCC(=NO)S(C)(=O)=O + Br (hydrogen bromide): 19.4
C=CC (propene) + CC(=NO)S(C)(=O)=O = C=CCC(=NO)S(C)(=O)=O + C (methane): -1.2
CS(=O)(=O)C(CCCBr)=NO = C=CCC(=NO)S(C)(=O)=O + Br (hydrogen bromide): 17.4
CC(Cl)CC(=NO)S(C)(=O)=O = C=CCC(=NO)S(C)(=O)=O + Cl (hydrogen chloride): 17.6
C=C (ethylene) + CCC(=NO)S(C)(=O)=O = C=CCC(=NO)S(C)(=O)=O + C (methane): -4.0
CS(=O)(=O)C(CCCCl)=NO = C=CCC(=NO)S(C)(=O)=O + Cl (hydrogen chloride): 12.9
CS(=O)(=O)C(CC(Br)CBr)=NO = C=CCC(=NO)S(C)(=O)=O + BrBr (bromine): 28.7
CS(=O)(=O)C(CC1CC=CCC1)=NO = C=CCC(=NO)S(C)(=O)=O + C=CC=C (1,3-butadiene): 40.9
CSC(CC1CC=CCC1)=NO = C=CCC(=NO)SC + C=CC=C (1,3-butadiene): 40.6
CCCC(=NO)SC = C=CCC(=NO)SC + [H][H] (hydrogen): 30.9
CSC(CCCBr)=NO = C=CCC(=NO)SC + Br (hydrogen bromide): 15.2
C=CC(Cl)C(=NO)SC + Cl (hydrogen chloride) = C=CCC(=NO)SC + ClCl (chlorine): 25.7
CSC(CC(C)O)=NO = C=CCC(=NO)SC + O (water): 13.8
C=CC (propene) + CSC(C)=NO = C=CCC(=NO)SC + C (methane): -1.4
C=CCC (1-butene) + CSC=NO = C=CCC(=NO)SC + C (methane): -7.0
C=CCC(NO)SC = C=CCC(=NO)SC + [H][H] (hydrogen): 11.7
C=CC(Cl)C(=NO)c1ccc(C)cc1 + Cl (hydrogen chloride) = C=CCC(=NO)c1ccc(C)cc1 + ClCl (chlorine): 25.7
C=CCC(=NO)c1ccc(C)cc1Cl + Cl (hydrogen chloride) = C=CCC(=NO)c1ccc(C)cc1 + ClCl (chlorine): 27.5
Cc1ccc(C(CC(C)Br)=NO)cc1 = C=CCC(=NO)c1ccc(C)cc1 + Br (hydrogen bromide): 19.3
Cc1ccc(C(CCCCl)=NO)cc1 = C=CCC(=NO)c1ccc(C)cc1 + Cl (hydrogen chloride): 13.3
Cc1ccc(C(CC2CC=CCC2)=NO)cc1 = C=CCC(=NO)c1ccc(C)cc1 + C=CC=C (1,3-butadiene): 40.2
C=CCC(=NO)c1ccc(C)c(Cl)c1 + Cl (hydrogen chloride) = C=CCC(=NO)c1ccc(C)cc1 + ClCl (chlorine): 30.2
C=CCC(=NO)c1ccc(C)cc1[N+](=O)[O-] + O (water) = C=CCC(=NO)c1ccc(C)cc1 + O[N+](=O)[O-] (nitric acid): 27.2
C=CCC(=NO)c1ccc(C)c([N+](=O)[O-])c1 + O (water) = C=CCC(=NO)c1ccc(C)cc1 + O[N+](=O)[O-] (nitric acid): 29.1
CC(Br)CC(=NO)c1ccc(N)cc1 = C=CCC(=NO)c1ccc(N)cc1 + Br (hydrogen bromide): 19.7
Nc1ccc(C(CC2CC=CCC2)=NO)cc1 = C=CCC(=NO)c1ccc(N)cc1 + C=CC=C (1,3-butadiene): 38.7
Nc1ccc(C(CCCCl)=NO)cc1 = C=CCC(=NO)c1ccc(N)cc1 + Cl (hydrogen chloride): 15.7
C=CCC(=NO)c1ccc(N)c([N+](=O)[O-])c1 + O (water) = C=CCC(=NO)c1ccc(N)cc1 + O[N+](=O)[O-] (nitric acid): 32.9
CC(Cl)CC(=NO)c1ccc(N)cc1 = C=CCC(=NO)c1ccc(N)cc1 + Cl (hydrogen chloride): 17.8
CCCC(=NO)c1ccc(N)cc1 = C=CCC(=NO)c1ccc(N)cc1 + [H][H] (hydrogen): 30.4
C=CC(Cl)C(=NO)c1ccc(N)cc1 + Cl (hydrogen chloride) = C=CCC(=NO)c1ccc(N)cc1 + ClCl (chlorine): 25.9
C=CC (propene) + CC(=NO)c1ccc(N)cc1 = C=CCC(=NO)c1ccc(N)cc1 + C (methane): -2.0
CCCC(=NO)c1ccc([N+](=O)[O-])cc1 = C=CCC(=NO)c1ccc([N+](=O)[O-])cc1 + [H][H] (hydrogen): 30.5
O=[N+]([O-])c1ccc(C(CCCBr)=NO)cc1 = C=CCC(=NO)c1ccc([N+](=O)[O-])cc1 + Br (hydrogen bromide): 17.8
O=[N+]([O-])c1ccc(C(CCCCl)=NO)cc1 = C=CCC(=NO)c1ccc([N+](=O)[O-])cc1 + Cl (hydrogen chloride): 15.6
CC(O)CC(=NO)c1ccc([N+](=O)[O-])cc1 = C=CCC(=NO)c1ccc([N+](=O)[O-])cc1 + O (water): 13.4
C=CC(Cl)C(=NO)c1ccc([N+](=O)[O-])cc1 + Cl (hydrogen chloride) = C=CCC(=NO)c1ccc([N+](=O)[O-])cc1 + ClCl (chlorine): 25.6
C=CCC=NO + Cc1ccc([N+](=O)[O-])cc1 = C=CCC(=NO)c1ccc([N+](=O)[O-])cc1 + C (methane): -6.9
O=[N+]([O-])c1ccc(C(CCCO)=NO)cc1 = C=CCC(=NO)c1ccc([N+](=O)[O-])cc1 + O (water): 9.8
C=CCC(=NO)c1ccc([N+](=O)[O-])c([N+](=O)[O-])c1 + O (water) = C=CCC(=NO)c1ccc([N+](=O)[O-])cc1 + O[N+](=O)[O-] (nitric acid): 19.3
C=CC(Cl)C(=NO)c1ccccc1 + Cl (hydrogen chloride) = C=CCC(=NO)c1ccccc1 + ClCl (chlorine): 25.7
ON=C(CC(Br)CBr)c1ccccc1 = C=CCC(=NO)c1ccccc1 + BrBr (bromine): 29.6
C=CCC(=NO)c1ccc([N+](=O)[O-])cc1 + O (water) = C=CCC(=NO)c1ccccc1 + O[N+](=O)[O-] (nitric acid): 30.5
OCCCC(=NO)c1ccccc1 = C=CCC(=NO)c1ccccc1 + O (water): 9.1
CC(O)CC(=NO)c1ccccc1 = C=CCC(=NO)c1ccccc1 + O (water): 13.1
C=CCC(=NO)c1ccccc1[N+](=O)[O-] + O (water) = C=CCC(=NO)c1ccccc1 + O[N+](=O)[O-] (nitric acid): 26.4
C=CC (propene) + CC(=NO)c1ccccc1 = C=CCC(=NO)c1ccccc1 + C (methane): -1.9
C=CCC=NO + Cc1ccccc1 (toluene) = C=CCC(=NO)c1ccccc1 + C (methane): -7.6
CC(Cl)CC(=NO)c1ccco1 = C=CCC(=NO)c1ccco1 + Cl (hydrogen chloride): 18.3
C=CCC(NO)c1ccco1 = C=CCC(=NO)c1ccco1 + [H][H] (hydrogen): 11.6
C=CC(Cl)C(=NO)c1ccco1 + Cl (hydrogen chloride) = C=CCC(=NO)c1ccco1 + ClCl (chlorine): 26.8
ON=C(CCCCl)c1ccco1 = C=CCC(=NO)c1ccco1 + Cl (hydrogen chloride): 15.3
ON=C(CC1CC=CCC1)c1ccco1 = C=CCC(=NO)c1ccco1 + C=CC=C (1,3-butadiene): 40.8
ON=C(CCCBr)c1ccco1 = C=CCC(=NO)c1ccco1 + Br (hydrogen bromide): 17.8
C=CCC(=NO)c1occc1[N+](=O)[O-] + O (water) = C=CCC(=NO)c1ccco1 + O[N+](=O)[O-] (nitric acid): 23.5
C=CCC(=NO)c1occc1Cl + Cl (hydrogen chloride) = C=CCC(=NO)c1ccco1 + ClCl (chlorine): 24.3
ON=C(CC(Br)CBr)c1ccncc1 = C=CCC(=NO)c1ccncc1 + BrBr (bromine): 28.9
CC(O)CC(=NO)c1ccncc1 = C=CCC(=NO)c1ccncc1 + O (water): 13.2
CC(Br)CC(=NO)c1ccncc1 = C=CCC(=NO)c1ccncc1 + Br (hydrogen bromide): 19.2
CC(Cl)CC(=NO)c1ccncc1 = C=CCC(=NO)c1ccncc1 + Cl (hydrogen chloride): 17.5
C=CCC(=NO)c1ccncc1[N+](=O)[O-] + O (water) = C=CCC(=NO)c1ccncc1 + O[N+](=O)[O-] (nitric acid): 24.5
OCCCC(=NO)c1ccncc1 = C=CCC(=NO)c1ccncc1 + O (water): 10.7
C=CCC=NO + Cc1ccncc1 = C=CCC(=NO)c1ccncc1 + C (methane): -6.7
C=CCC(=NO)c1ccnc(Cl)c1 + Cl (hydrogen chloride) = C=CCC(=NO)c1ccncc1 + ClCl (chlorine): 30.9
ON=C(Br)CCCBr = C=CCC(Br)=NO + Br (hydrogen bromide): 17.6
ON=C(Br)CCCCl = C=CCC(Br)=NO + Cl (hydrogen chloride): 15.4
C=CCC (1-butene) + ON=CBr = C=CCC(Br)=NO + C (methane): -8.0
C=CC (propene) + CC(Br)=NO = C=CCC(Br)=NO + C (methane): -1.4
CC(O)CC(Br)=NO = C=CCC(Br)=NO + O (water): 12.9
CCCC(Br)=NO = C=CCC(Br)=NO + [H][H] (hydrogen): 31.5
C=CCC(Br)NO = C=CCC(Br)=NO + [H][H] (hydrogen): 16.7
CC(Br)CC(Br)=NO = C=CCC(Br)=NO + Br (hydrogen bromide): 19.8
C=CCC (1-butene) + CCC=NO = C=CCC(CC)=NO + C (methane): -7.1
CCCC(CC)=NO = C=CCC(CC)=NO + [H][H] (hydrogen): 30.3
CCC(CCCCl)=NO = C=CCC(CC)=NO + Cl (hydrogen chloride): 15.6
C=CCC(=NO)C(C)Cl + Cl (hydrogen chloride) = C=CCC(CC)=NO + ClCl (chlorine): 30.2
CCC(CC(C)Cl)=NO = C=CCC(CC)=NO + Cl (hydrogen chloride): 18.1
CCC(CC(C)O)=NO = C=CCC(CC)=NO + O (water): 14.6
C=CCC(CCCl)=NO + Cl (hydrogen chloride) = C=CCC(CC)=NO + ClCl (chlorine): 28.9
CCC(CCCO)=NO = C=CCC(CC)=NO + O (water): 11.0
C=CCC(Cc1ccccc1)NO = C=CCC(Cc1ccccc1)=NO + [H][H] (hydrogen): 12.9
OCCCC(Cc1ccccc1)=NO = C=CCC(Cc1ccccc1)=NO + O (water): 9.7
CC(O)CC(Cc1ccccc1)=NO = C=CCC(Cc1ccccc1)=NO + O (water): 13.2
C=CCC(Cc1ccc(Cl)cc1)=NO + Cl (hydrogen chloride) = C=CCC(Cc1ccccc1)=NO + ClCl (chlorine): 29.4
CC(Cl)CC(Cc1ccccc1)=NO = C=CCC(Cc1ccccc1)=NO + Cl (hydrogen chloride): 18.3
C=CCC(Cc1cccc([N+](=O)[O-])c1)=NO + O (water) = C=CCC(Cc1ccccc1)=NO + O[N+](=O)[O-] (nitric acid): 30.8
C=CCC(=NO)C(Cl)c1ccccc1 + Cl (hydrogen chloride) = C=CCC(Cc1ccccc1)=NO + ClCl (chlorine): 27.9
C=CCC(Cc1cccc(Cl)c1)=NO + Cl (hydrogen chloride) = C=CCC(Cc1ccccc1)=NO + ClCl (chlorine): 29.5
CC(Br)CC(O)=NO = C=CCC(O)=NO + Br (hydrogen bromide): 19.9
C=CCC(O)NO = C=CCC(O)=NO + [H][H] (hydrogen): 7.6
C=CCC (1-butene) + OC=NO = C=CCC(O)=NO + C (methane): -8.5
CCCC(O)=NO = C=CCC(O)=NO + [H][H] (hydrogen): 31.3
C=CC (propene) + CC(O)=NO = C=CCC(O)=NO + C (methane): -0.9
ON=C(O)CCCBr = C=CCC(O)=NO + Br (hydrogen bromide): 17.6
CC(O)CC(O)=NO = C=CCC(O)=NO + O (water): 14.1
CC(Cl)CC(O)=NO = C=CCC(O)=NO + Cl (hydrogen chloride): 17.9